Computed acidities (gas phase, 298.15 K, ±2 kJ/mol)

O=C(O)C(CO)C(=O)O:

| ion formed | atom | deprotonation enthalpy (kJ/mol) |
| --- | --- | --- |
| O=C(O)[C-](CO)C(=O)O | C | 1367 |

O=C(O)C(CO)CC1CC1:

| ion formed | atom | deprotonation enthalpy (kJ/mol) |
| --- | --- | --- |
| O=C([O-])C(CO)CC1CC1 | O | 1395 |
| O=C(O)[C-](CO)CC1CC1 | C | 1508 |

O=C(O)C(COc1ccccc1)C(F)F:

| ion formed | atom | deprotonation enthalpy (kJ/mol) |
| --- | --- | --- |
| O=C([O-])C(COc1ccccc1)C(F)F | O | 1374 |
| O=C(O)[C-](COc1ccccc1)C(F)F | C | 1434 |